Calculated positions (Å), relaxed molecules. Atoms in no particular order

18
C7H9FO
F -0.980 -1.901 2.460
H -2.630 2.067 -1.823
H 0.105 -1.916 -0.708
C 0.456 -0.384 0.674
H 0.458 0.166 -1.951
H -0.362 -3.415 1.302
C -0.847 -2.443 1.194
H 1.413 2.595 -0.741
O 1.328 0.038 -1.557
C -0.603 2.036 -0.809
C 1.254 0.511 -0.231
C -0.055 -1.552 0.301
C 0.721 1.952 -0.196
H 0.306 -0.035 1.689
C -1.676 2.038 -1.358
H 0.678 2.304 0.836
H -1.850 -2.601 0.795
H 2.286 0.540 0.125

Bonds of each atom but hydrogen, with their lengths:
F1: C7 1.384
C4: C11 1.502, C12 1.328, H14 1.084
C7: F1 1.384, H6 1.092, C12 1.489, H17 1.091
O9: H5 0.964, C11 1.410
C10: C13 1.461, C15 1.205
C11: C4 1.502, O9 1.410, C13 1.537, H18 1.092
C12: H3 1.085, C4 1.328, C7 1.489
C13: H8 1.091, C10 1.461, C11 1.537, H16 1.091
C15: H2 1.062, C10 1.205

Double bond: C4=C12
Triple bond: C10#C15

C11 [C@H]: H18, O9, C4 anticlockwise seen from C13
C4=C12 E: C11 and C7 on opposite sides

SMILES: C#CC[C@H](O)/C=C/CF

Atoms in the order of the SMILES: C15, C10, C13, C11, O9, C4, C12, C7, F1


24
C9H13NO
H -2.596 2.245 -0.734
C -1.879 2.029 0.057
H -1.054 -1.856 2.433
C -0.687 1.249 -0.498
H 1.447 -0.209 1.869
N 1.877 -1.101 -2.341
H -1.547 2.978 0.481
C 0.301 0.979 0.595
H 0.818 1.457 -2.051
H -0.722 2.246 -2.418
H -1.050 0.306 -0.909
H 2.196 -2.414 0.513
H 0.760 1.870 1.019
C 1.303 -2.332 -0.104
C 1.644 -1.658 -1.356
H -2.389 1.471 0.842
O 0.237 -3.385 2.206
H 0.967 -3.345 -0.320
H 0.381 2.973 -1.250
H -0.661 -1.440 0.001
C -0.008 2.025 -1.625
C -0.241 -2.333 1.857
C 0.691 -0.199 1.089
C 0.215 -1.555 0.644

Bonds of each atom but hydrogen, with their lengths:
C2: H1 1.089, C4 1.529, H7 1.091, H16 1.090
C4: C2 1.529, C8 1.498, H11 1.091, C21 1.528
N6: C15 1.155
C8: C4 1.498, H13 1.088, C23 1.336
C14: H12 1.089, C15 1.462, H18 1.089, C24 1.532
C15: N6 1.155, C14 1.462
O17: C22 1.207
C21: C4 1.528, H9 1.089, H10 1.090, H19 1.091
C22: H3 1.105, O17 1.207, C24 1.511
C23: H5 1.086, C8 1.336, C24 1.504
C24: C14 1.532, H20 1.093, C22 1.511, C23 1.504

Double bonds: C8=C23, O17=C22
Triple bond: N6#C15

C24 [C@H]: H20, C22, C14 anticlockwise seen from C23
C8=C23 Z: C4 and C24 on the same side

SMILES: CC(C)/C=C\[C@H](C=O)CC#N

Atoms in the order of the SMILES: C21, C4, C2, C8, C23, C24, C22, O17, C14, C15, N6


17
C5H10BrN
H 1.129 1.437 2.024
H 0.876 0.137 -2.582
H -1.467 0.519 -2.866
C 1.378 0.393 1.804
H -0.909 -0.705 2.126
H 1.255 -0.188 2.716
C 0.256 0.086 -1.699
H 2.014 0.161 -0.609
H -1.348 -0.990 0.445
H -1.816 0.382 -1.137
C 0.940 0.048 -0.532
H 2.421 0.343 1.502
H -1.382 0.663 1.112
C -1.195 0.019 -1.944
C -0.852 -0.297 1.118
Br -1.842 -1.845 -2.242
N 0.541 -0.162 0.762

Bonds of each atom but hydrogen, with their lengths:
C4: H1 1.096, H6 1.088, H12 1.087, N17 1.447
C7: H2 1.080, C11 1.353, C14 1.473
C11: C7 1.353, H8 1.083, N17 1.370
C14: H3 1.084, C7 1.473, H10 1.081, Br16 1.995
C15: H5 1.089, H9 1.086, H13 1.097, N17 1.444
Br16: C14 1.995
N17: C4 1.447, C11 1.370, C15 1.444

Double bond: C7=C11

C11=C7 Z: N17 and C14 on the same side

SMILES: CN(C)/C=C\CBr

Atoms in the order of the SMILES: C15, N17, C4, C11, C7, C14, Br16


34
C14H20
C 2.025 -0.409 0.588
H 2.230 -4.585 0.401
H 1.409 2.176 0.357
H -0.530 -0.737 1.600
H 2.850 0.227 0.259
H -1.741 3.657 -2.921
C -1.853 2.487 0.750
H 0.731 0.195 -1.002
H -1.395 -0.348 0.122
H 1.048 -2.764 1.619
C -0.690 2.286 0.008
H 0.481 -4.827 0.353
H -1.067 -2.809 0.344
H 1.325 -4.197 -1.062
C 2.234 -1.840 0.106
C 0.701 0.167 0.096
C -2.934 3.519 -1.141
C 1.291 -4.173 0.030
C -0.453 -0.742 0.507
H -0.235 -2.188 -1.071
H 0.428 1.586 1.688
C -1.779 3.326 -1.893
C -0.238 -2.172 0.024
H -3.796 3.997 -1.583
H -1.884 2.163 1.782
H 2.031 -0.392 1.684
C -0.670 2.716 -1.321
H 0.228 2.573 -1.910
H 3.177 -2.235 0.490
C 1.082 -2.750 0.523
H 2.309 -1.849 -0.986
C 0.512 1.601 0.598
H -3.860 3.243 0.775
C -2.968 3.097 0.182

Bonds of each atom but hydrogen, with their lengths:
C1: H5 1.092, C15 1.524, C16 1.525, H26 1.096
C7: C11 1.394, H25 1.082, C34 1.392
C11: C7 1.394, C27 1.397, C32 1.504
C15: C1 1.524, H29 1.092, C30 1.526, H31 1.095
C16: C1 1.525, H8 1.099, C19 1.525, C32 1.531
C17: C22 1.392, H24 1.080, C34 1.389
C18: H2 1.090, H12 1.090, H14 1.093, C30 1.520
C19: H4 1.096, H9 1.091, C16 1.525, C23 1.525
C22: H6 1.081, C17 1.392, C27 1.389
C23: H13 1.093, C19 1.525, H20 1.095, C30 1.525
C27: C11 1.397, C22 1.389, H28 1.083
C30: H10 1.097, C15 1.526, C18 1.520, C23 1.525
C32: H3 1.092, C11 1.504, C16 1.531, H21 1.093
C34: C7 1.392, C17 1.389, H33 1.081

Aromatic bonds: C7:C11, C7:C34, C11:C27, C17:C22, C17:C34, C22:C27

C16 [C@@H]: H8, C32, C1 clockwise seen from C19

SMILES: C[C@@H]1CC[C@@H](Cc2ccccc2)CC1

Atoms in the order of the SMILES: C18, C30, C23, C19, C16, C32, C11, C27, C22, C17, C34, C7, C1, C15


18
C6H12
C -0.846 -0.214 -0.284
H -1.082 -0.182 1.855
H -0.491 -1.709 1.223
C 1.628 -0.667 -0.335
H -1.508 0.323 -2.214
C -1.743 -0.156 -1.273
H 0.794 1.138 1.575
H 1.734 1.994 0.359
H -0.005 2.278 0.488
C 0.773 1.517 0.553
H 1.668 -1.087 0.670
C -1.171 -0.880 1.022
C 0.529 0.389 -0.448
H 2.601 -0.222 -0.543
H -2.729 -0.586 -1.165
H 0.571 0.815 -1.453
H 1.466 -1.481 -1.040
H -2.187 -1.270 1.013

Bonds of each atom but hydrogen, with their lengths:
C1: C6 1.336, C12 1.502, C13 1.510
C4: H11 1.090, C13 1.528, H14 1.090, H17 1.089
C6: C1 1.336, H5 1.082, H15 1.081
C10: H7 1.090, H8 1.090, H9 1.090, C13 1.528
C12: C1 1.502, H2 1.090, H3 1.091, H18 1.088
C13: C1 1.510, C4 1.528, C10 1.528, H16 1.092

Double bond: C1=C6

SMILES: C=C(C)C(C)C

Atoms in the order of the SMILES: C6, C1, C12, C13, C4, C10


15
C4H9ClSi
Cl 0.930 1.578 -2.901
H -1.041 -1.192 2.558
H 1.608 -1.219 1.052
H -0.451 0.087 -1.720
H -0.690 -3.107 1.143
H 0.884 -1.133 -0.542
H -1.169 1.696 -1.875
C 0.244 1.527 -0.277
C 0.752 -0.830 0.497
H 0.260 2.585 -0.050
Si -0.806 -1.635 1.169
H -1.956 -1.225 0.337
C 0.688 0.658 0.638
H 1.010 1.059 1.592
C -0.265 1.151 -1.622

Bonds of each atom but hydrogen, with their lengths:
Cl1: C15 1.802
C8: H10 1.082, C13 1.338, C15 1.486
C9: H3 1.092, H6 1.090, Si11 1.878, C13 1.496
Si11: H2 1.477, H5 1.477, C9 1.878, H12 1.477
C13: C8 1.338, C9 1.496, H14 1.084
C15: Cl1 1.802, H4 1.085, H7 1.085, C8 1.486

Double bond: C8=C13

C13=C8 Z: C9 and C15 on the same side

SMILES: [SiH3]C/C=C\CCl

Atoms in the order of the SMILES: Si11, C9, C13, C8, C15, Cl1